**Calculated bonds broken and formed (isolated molecules, 298.15 K, bond dissociation enthalpies in kcal/mol, from a machine-learned potential, ±0.5 kcal/mol)**

OCc1ccc(S)s1 + OO -> Oc1ccc(S)s1 + OCO: ΔH -55.4 kcal/mol
  broken: C-C in OCc1ccc(S)s1 103.4, O-O in OO 50.1
  formed: C-O in Oc1ccc(S)s1 110.2, C-O in OCO 98.7

C#Cc1cc(O)n[nH]1 + F -> C#CF + Oc1cc[nH]n1: ΔH 33.3 kcal/mol
  broken: C-C in C#Cc1cc(O)n[nH]1 145.9, F-H in F 136.3
  formed: C-F in C#CF 129.6, C-H in Oc1cc[nH]n1 119.3